## Calculated vibrations of CC(=O)NN[C@H](F)C(=O)O, C4H7FN2O3 (isolated molecules, harmonic)

Frequencies (harmonic, cm-1): 67, 77, 94, 113, 154, 222, 264, 322, 351, 408, 448, 486, 546, 611, 657, 673, 711, 764, 872, 960, 970, 1025, 1064, 1105, 1166, 1211, 1228, 1322, 1359, 1391, 1413, 1444, 1480, 1492, 1538, 1554, 1723, 1865, 3064, 3074, 3152, 3155, 3419, 3556, 3653
Zero-point energy: 336.3 kJ/mol
Entropy at 298.15 K (vibrations below 60 cm^-1 counted as 60): 418.0 J/(mol K)
Rotational constants (GHz): 2.563, 0.843, 0.677